Geometry, computed (isolated molecules, Å, at the energy minimum)

28
C9H14F3NO
F -2.014 -3.230 -1.823
H -0.777 -0.399 -2.681
C 1.228 0.682 -1.064
C 0.631 0.273 0.273
H -0.071 -2.308 -0.413
H -0.051 -1.990 -2.866
H -0.593 2.533 3.751
C -0.110 -1.124 -2.207
N 0.594 1.409 1.172
H 2.229 1.086 -0.910
H 1.953 -1.259 -1.622
H 1.118 2.483 4.155
C 1.270 -0.504 -2.021
H -1.428 0.423 -0.314
C 0.411 2.512 3.331
H 0.615 1.479 -1.500
F -2.564 -2.565 0.148
F -2.947 -1.307 -1.557
C -0.697 -1.529 -0.857
C -0.757 -0.337 0.095
H 1.672 -0.194 -2.985
C 0.563 1.247 2.523
H 0.569 3.415 2.745
H 0.432 2.323 0.790
C -2.058 -2.157 -1.021
H 1.276 -0.471 0.747
O 0.648 0.149 3.045
H -1.140 -0.639 1.069

Structure: CC(=O)N[C@@H]1CCC[C@H](C(F)(F)F)C1